Isomers of C6H10OS, computed (isolated molecules, 298.15 K, ±0.8 kJ/mol)

{"isomer": "C=C(S)/C=C\\COC", "enthalpy_above_the_lowest_of_these_kj_per_mol": 12}
{"isomer": "C=C(S)/C=C/COC", "enthalpy_above_the_lowest_of_these_kj_per_mol": 0}